Calculated bond lengths and angles (gas phase, atoms numbered as in the SMILES, hydrogens last):

C=CCC(=O)CCC(=O)C(=C)C

bond: length (Å)
C1=C2: 1.331
C2-C3: 1.493
C3-C4: 1.512
C4=O5: 1.211
C4-C6: 1.518
C6-C7: 1.517
C7-C8: 1.516
C8=O9: 1.218
C8-C10: 1.489
C10=C11: 1.338
C10-C12: 1.497

angle: value (degrees)
C1-C2-C3: 123.6
C2-C3-C4: 113.7
C3-C4-O5: 122.7
C3-C4-C6: 116.4
O5-C4-C6: 120.9
C4-C6-C7: 111.1
C6-C7-C8: 110.5
C7-C8-O9: 120.3
C7-C8-C10: 120.0
O9-C8-C10: 119.7
C8-C10-C11: 121.0
C8-C10-C12: 115.8
C11-C10-C12: 123.2

C=CCC(=O)CCC(=O)C(N)=O

bond: length (Å)
C1=C2: 1.331
C2-C3: 1.493
C3-C4: 1.514
C4=O5: 1.210
C4-C6: 1.515
C6-C7: 1.513
C7-C8: 1.500
C8=O9: 1.211
C8-C10: 1.535
C10-N11: 1.345
C10=O12: 1.215

angle: value (degrees)
C1-C2-C3: 123.7
C2-C3-C4: 113.6
C3-C4-O5: 122.5
C3-C4-C6: 115.9
O5-C4-C6: 121.6
C4-C6-C7: 111.9
C6-C7-C8: 111.3
C7-C8-O9: 124.0
C7-C8-C10: 116.0
O9-C8-C10: 120.0
C8-C10-N11: 112.9
C8-C10-O12: 121.1
N11-C10-O12: 126.0

C=CCC(=O)CCC(=O)CC(=O)O

bond: length (Å)
C1=C2: 1.331
C2-C3: 1.494
C3-C4: 1.515
C4=O5: 1.212
C4-C6: 1.512
C6-C7: 1.517
C7-C8: 1.515
C8=O9: 1.210
C8-C10: 1.512
C10-C11: 1.503
C11=O12: 1.203
C11-O13: 1.346

angle: value (degrees)
C1-C2-C3: 123.5
C2-C3-C4: 113.5
C3-C4-O5: 122.3
C3-C4-C6: 116.5
O5-C4-C6: 121.2
C4-C6-C7: 111.3
C6-C7-C8: 110.4
C7-C8-O9: 121.3
C7-C8-C10: 118.0
O9-C8-C10: 120.7
C8-C10-C11: 112.8
C10-C11-O12: 125.9
C10-C11-O13: 111.3
O12-C11-O13: 122.8

C=CCC(=O)CCC(=O)CN

bond: length (Å)
C1=C2: 1.332
C2-C3: 1.502
C3-C4: 1.517
C4=O5: 1.212
C4-C6: 1.510
C6-C7: 1.516
C7-C8: 1.516
C8=O9: 1.211
C8-C10: 1.515
C10-N11: 1.445

angle: value (degrees)
C1-C2-C3: 124.0
C2-C3-C4: 109.1
C3-C4-O5: 121.4
C3-C4-C6: 116.8
O5-C4-C6: 121.7
C4-C6-C7: 111.4
C6-C7-C8: 111.1
C7-C8-O9: 121.3
C7-C8-C10: 116.6
O9-C8-C10: 122.1
C8-C10-N11: 116.1